Enthalpies of isomers of C3H2BrNO (computed, isolated molecules, 298.15 K, machine-learned potential, ±1.2 kJ/mol)

isomer	relative enthalpy (kJ/mol)
N#CCC(=O)Br	0
Brc1cocn1	40
Brc1ncco1	43
Brc1cnco1	44
Brc1cnoc1	142